## Computed conformers (gas phase, atoms numbered as in the SMILES, hydrogens last, ±0.004 eV)

### CSc1c(CCc2cccc(P(C)C)c2)ccc(B(O)O)c1N

conformer,shape,relative energy (eV)
1,C1-S2-C3-C4 110°; C3-C4-C5-C6 -82°; C4-C5-C6-C7 178°; C5-C6-C7-C8 -80°; C10-C11-P12-C13 -134°; hydrogen bond N23-H···O20 1.98 Å,0.000
2,C1-S2-C3-C4 110°; C3-C4-C5-C6 -78°; C4-C5-C6-C7 -56°; C5-C6-C7-C8 -86°; C10-C11-P12-C13 -130°; hydrogen bond N23-H···O21 2.00 Å,0.004
3,C1-S2-C3-C4 110°; C3-C4-C5-C6 -83°; C4-C5-C6-C7 178°; C5-C6-C7-C8 -80°; C10-C11-P12-C13 -107°; hydrogen bond N23-H···O20 1.98 Å,0.005
4,C1-S2-C3-C4 -107°; C3-C4-C5-C6 -96°; C4-C5-C6-C7 64°; C5-C6-C7-C8 -87°; C10-C11-P12-C13 -178°; hydrogen bond N23-H···O20 2.00 Å,0.088
5,C1-S2-C3-C4 -103°; C3-C4-C5-C6 -82°; C4-C5-C6-C7 178°; C5-C6-C7-C8 -83°; C10-C11-P12-C13 9°; hydrogen bond N23-H···O20 2.00 Å,0.104

### CSc1c(CN)cccc1[N+](=O)[O-]

conformer,shape,relative energy (eV)
1,C1-S2-C3-C4 -92°; C3-C4-C5-N6 -76°; C4-C5-N6-H19 65°; C9-C10-N11-O12 121°,0.000
2,C1-S2-C3-C4 -93°; C3-C4-C5-N6 -86°; C4-C5-N6-H19 68°; C9-C10-N11-O12 -54°,0.037

### CSc1c(CN)n[nH]c1S

conformer,shape,relative energy (eV)
1,C1-S2-C3-C4 -83°; C3-C4-C5-N6 76°; C4-C5-N6-H16 65°; N8-C9-S10-H19 -176°,0.000
2,C1-S2-C3-C4 103°; C3-C4-C5-N6 -63°; C4-C5-N6-H16 -54°; N8-C9-S10-H19 162°,0.029
3,C1-S2-C3-C4 -92°; C3-C4-C5-N6 180°; C4-C5-N6-H16 -56°; N8-C9-S10-H19 -170°,0.044
4,C1-S2-C3-C4 -80°; C3-C4-C5-N6 82°; C4-C5-N6-H16 66°; N8-C9-S10-H19 106°,0.060
5,C1-S2-C3-C4 -92°; C3-C4-C5-N6 -126°; C4-C5-N6-H16 -54°; N8-C9-S10-H19 -170°,0.091

### CSc1c(CN)ncnc1C(F)(F)F

conformer,shape,relative energy (eV)
1,C1-S2-C3-C4 80°; C3-C4-C5-N6 -97°; C4-C5-N6-H20 178°; N9-C10-C11-F12 0°,0.000
2,C1-S2-C3-C4 -86°; C3-C4-C5-N6 -79°; C4-C5-N6-H20 -56°; N9-C10-C11-F12 123°,0.010
3,C1-S2-C3-C4 -86°; C3-C4-C5-N6 -178°; C4-C5-N6-H20 -55°; N9-C10-C11-F12 2°,0.015
4,C1-S2-C3-C4 84°; C3-C4-C5-N6 159°; C4-C5-N6-H20 45°; N9-C10-C11-F12 -1°,0.045
5,C1-S2-C3-C4 87°; C3-C4-C5-N6 75°; C4-C5-N6-H20 -80°; N9-C10-C11-F12 118°,0.072

### CSc1c(CO)cc(CO)cc1C(F)(F)F

conformer,shape,relative energy (eV)
1,C1-S2-C3-C4 -87°; C3-C4-C5-O6 -69°; C4-C5-O6-H22 70°; C7-C8-C9-O10 -146°; C8-C9-O10-H26 64°,0.000
2,C1-S2-C3-C4 -87°; C3-C4-C5-O6 -69°; C4-C5-O6-H22 70°; C7-C8-C9-O10 41°; C8-C9-O10-H26 63°,0.003
3,C1-S2-C3-C4 -87°; C3-C4-C5-O6 -69°; C4-C5-O6-H22 69°; C7-C8-C9-O10 12°; C8-C9-O10-H26 -174°,0.015
4,C1-S2-C3-C4 -87°; C3-C4-C5-O6 -70°; C4-C5-O6-H22 70°; C7-C8-C9-O10 180°; C8-C9-O10-H26 180°,0.020
5,C1-S2-C3-C4 94°; C3-C4-C5-O6 -66°; C4-C5-O6-H22 79°; C7-C8-C9-O10 178°; C8-C9-O10-H26 -179°,0.051

### CSc1c(Cl)c(/C=N\O)c2ncnnc2c1N

conformer,shape,relative energy (eV)
1,C1-S2-C3-C4 79°; C4-C6-C7-N8 -65°; C7-N8-O9-H22 -180°; C15-C16-N17-H24 168°,0.000
2,C1-S2-C3-C4 -85°; C4-C6-C7-N8 -64°; C7-N8-O9-H22 180°; C15-C16-N17-H24 -11°,0.007